Bond lengths and angles, computed (isolated molecules, atoms numbered as in the SMILES, hydrogens last)

**CCCSCC(N)=O**

bond: length (Å)
C1-C2: 1.523
C2-C3: 1.520
C3-S4: 1.809
S4-C5: 1.804
C5-C6: 1.520
C6-N7: 1.356
C6=O8: 1.216

angle: value (degrees)
C1-C2-C3: 111.1
C2-C3-S4: 114.8
C3-S4-C5: 100.1
S4-C5-C6: 115.0
C5-C6-N7: 115.4
C5-C6-O8: 121.1
N7-C6-O8: 123.4

**C=CC/C=N\CCF**

bond: length (Å)
C1=C2: 1.332
C2-C3: 1.505
C3-C4: 1.506
C4=N5: 1.272
N5-C6: 1.453
C6-C7: 1.508
C7-F8: 1.391

angle: value (degrees)
C1-C2-C3: 125.5
C2-C3-C4: 113.6
C3-C4-N5: 128.5
C4-N5-C6: 119.0
N5-C6-C7: 110.0
C6-C7-F8: 109.6